Computed bond dissociation enthalpy by substituent (isolated molecules, 298.15 K, machine-learned potential, ±0.02 eV)

{"substituent": "methylthio", "molecule": "CSC1CN(C2CC2)CCO1", "product": "CSC1[CH]N(C2CC2)CCO1 + [H]", "bond_dissociation_enthalpy_ev": 3.961}
{"substituent": "trifluoromethyl", "molecule": "FC(F)(F)C1CN(C2CC2)CCO1", "product": "FC(F)(F)C1[CH]N(C2CC2)CCO1 + [H]", "bond_dissociation_enthalpy_ev": 4.067}
{"substituent": "ethynyl", "molecule": "C#CC1CN(C2CC2)CCO1", "product": "C#CC1[CH]N(C2CC2)CCO1 + [H]", "bond_dissociation_enthalpy_ev": 4.069}
{"substituent": "ethyl", "molecule": "CCC1CN(C2CC2)CCO1", "product": "CCC1[CH]N(C2CC2)CCO1 + [H]", "bond_dissociation_enthalpy_ev": 4.077}
{"substituent": "methoxycarbonyl", "molecule": "COC(=O)C1CN(C2CC2)CCO1", "product": "COC(=O)C1[CH]N(C2CC2)CCO1 + [H]", "bond_dissociation_enthalpy_ev": 4.083}